# Conformers of C=COC/C=C/OC(C)=O (calculated, gas phase, atoms numbered as in the SMILES, hydrogens last, ±0.4 kJ/mol)

conformer  shape                                                                                        energy above the lowest (kJ/mol)
1          C1-C2-O3-C4 -1°; C2-O3-C4-C5 -179°; O3-C4-C5-C6 -120°; C5-C6-O7-C8 176°; C6-O7-C8-C9 179°    0.00
2          C1-C2-O3-C4 -1°; C2-O3-C4-C5 -79°; O3-C4-C5-C6 127°; C5-C6-O7-C8 177°; C6-O7-C8-C9 180°      3.76
3          C1-C2-O3-C4 0°; C2-O3-C4-C5 79°; O3-C4-C5-C6 117°; C5-C6-O7-C8 -176°; C6-O7-C8-C9 -179°      4.00
4          C1-C2-O3-C4 -6°; C2-O3-C4-C5 82°; O3-C4-C5-C6 5°; C5-C6-O7-C8 -177°; C6-O7-C8-C9 -178°       6.41
5          C1-C2-O3-C4 -168°; C2-O3-C4-C5 177°; O3-C4-C5-C6 119°; C5-C6-O7-C8 -174°; C6-O7-C8-C9 -178°  10.12